**Reaction enthalpies from bond strengths, calculated (isolated molecules, 298.15 K, bond dissociation enthalpies in kcal/mol, ±0.5 kcal/mol)**

C[SiH2][N+](=O)[O-] + Cl → C[SiH2]Cl + O=[NH+][O-]
Broken: Si-N in C[SiH2][N+](=O)[O-] 68.6, Cl-H in Cl 103.0
Formed: Si-Cl in C[SiH2]Cl 112.9, N-H in O=[NH+][O-] 70.4
ΔH = 171.6 - 183.3 = -11.7 kcal/mol

CC(C)c1ccc(C(N)=O)o1 + Cl → CC(Cl)c1ccc(C(N)=O)o1 + C
Broken: C-C in CC(C)c1ccc(C(N)=O)o1 72.9, Cl-H in Cl 103.0
Formed: C-Cl in CC(Cl)c1ccc(C(N)=O)o1 67.0, C-H in C 104.7
ΔH = 175.9 - 171.7 = 4.2 kcal/mol